**Reaction thermochemistry, calculated (isolated molecules, 298.15 K, machine-learned potential, ±0.8 kcal/mol)**

reaction,type,heat of reaction (kcal/mol)
Sc1cccc(Cc2ccccc2)c1Cl + ClCl = Sc1cccc(C(Cl)c2ccccc2)c1Cl + Cl,chlorination of a saturated carbon,-27.2
COCN(C)C(=O)CS(C)=O + C = CCS(C)=O + COCN(C)C=O,exchange of groups with methane,6.2
CCNC(=O)CC(=O)O = CCNC(C)=O + O=C=O,loss of carbon dioxide,-6.9
CC1COC(Oc2cn(B(O)O)nn2)SC1 + ClCl = CC1COC(Oc2cn(B(O)O)nn2)SC1Cl + Cl,chlorination of a saturated carbon,-27.6
C#Cc1cc(F)oc1CC + [H][H] = C=Cc1cc(F)oc1CC,hydrogenation of the C#C bond to C=C,-41.4
COc1ccc(CC(=O)OC(=O)CC2CO2)cc1 + ClCl = COc1ccc(CC(=O)OC(=O)CC2CO2)c(Cl)c1 + Cl,chlorination of the aromatic ring,-29.4